# Conformers, computed (gas phase, atoms numbered as in the SMILES, hydrogens last, ±0.004 eV)

## OC[C@H]1CCCC[C@@H]1C(F)(F)F

conformer	shape	relative energy (eV)
1	H13-O1-C2-C3 -87°; O1-C2-C3-C4 -69°; C7-C8-C9-F10 -73°; C2 on C3 equatorial; C9 on C8 equatorial	0.000
2	H13-O1-C2-C3 -169°; O1-C2-C3-C4 -65°; C7-C8-C9-F10 167°; C2 on C3 equatorial; C9 on C8 equatorial	0.027
3	H13-O1-C2-C3 170°; O1-C2-C3-C4 53°; C7-C8-C9-F10 46°; C2 on C3 equatorial; C9 on C8 equatorial	0.052
4	H13-O1-C2-C3 75°; O1-C2-C3-C4 -67°; C7-C8-C9-F10 48°; C2 on C3 equatorial; C9 on C8 equatorial	0.063
5	H13-O1-C2-C3 78°; O1-C2-C3-C4 150°; C7-C8-C9-F10 50°; C2 on C3 equatorial; C9 on C8 equatorial	0.072

## OC[C@H]1CCCC[C@H]1C1CC1

conformer	shape	relative energy (eV)
1	H12-O1-C2-C3 -64°; O1-C2-C3-C4 177°; C7-C8-C9-C10 -147°; C2 on C3 equatorial; C9 on C8 axial	0.000
2	H12-O1-C2-C3 -178°; O1-C2-C3-C4 175°; C7-C8-C9-C10 -146°; C2 on C3 equatorial; C9 on C8 axial	0.000
3	H12-O1-C2-C3 62°; O1-C2-C3-C4 56°; C7-C8-C9-C10 -159°; C2 on C3 axial; C9 on C8 equatorial	0.047
4	H12-O1-C2-C3 179°; O1-C2-C3-C4 -69°; C7-C8-C9-C10 -157°; C2 on C3 axial; C9 on C8 equatorial	0.088
5	H12-O1-C2-C3 70°; O1-C2-C3-C4 -52°; C7-C8-C9-C10 -143°; C2 on C3 equatorial; C9 on C8 axial	0.109

## OC[C@H]1CCCC[C@@H]1C1CC1

conformer	shape	relative energy (eV)
1	H12-O1-C2-C3 62°; O1-C2-C3-C4 159°; C7-C8-C9-C10 73°; C2 on C3 equatorial; C9 on C8 equatorial	0.000
2	H12-O1-C2-C3 -60°; O1-C2-C3-C4 174°; C7-C8-C9-C10 152°; C2 on C3 axial; C9 on C8 axial	0.102
3	H12-O1-C2-C3 176°; O1-C2-C3-C4 153°; C7-C8-C9-C10 143°; C2 on C3 equatorial; C9 on C8 equatorial	0.105
4	H12-O1-C2-C3 179°; O1-C2-C3-C4 172°; C7-C8-C9-C10 152°; C2 on C3 axial; C9 on C8 axial	0.107
5	H12-O1-C2-C3 -67°; O1-C2-C3-C4 -65°; C7-C8-C9-C10 18°; C2 on C3 equatorial; C9 on C8 equatorial	0.111

## OC[C@H]1CCCC[C@H]1CO

conformer	shape	relative energy (eV)
1	H11-O1-C2-C3 77°; O1-C2-C3-C4 -179°; C7-C8-C9-O10 -154°; C8-C9-O10-H26 -174°; C2 on C3 equatorial; C9 on C8 axial; hydrogen bond O1-H···O10 2.02 Å	0.000
2	H11-O1-C2-C3 169°; O1-C2-C3-C4 -54°; C7-C8-C9-O10 -161°; C8-C9-O10-H26 -73°; C2 on C3 equatorial; C9 on C8 axial; hydrogen bond O10-H···O1 1.86 Å	0.030
3	H11-O1-C2-C3 62°; O1-C2-C3-C4 57°; C7-C8-C9-O10 177°; C8-C9-O10-H26 177°; C2 on C3 axial; C9 on C8 equatorial	0.114
4	H11-O1-C2-C3 -65°; O1-C2-C3-C4 -177°; C7-C8-C9-O10 -57°; C8-C9-O10-H26 -66°; C2 on C3 equatorial; C9 on C8 axial	0.122
5	H11-O1-C2-C3 176°; O1-C2-C3-C4 -53°; C7-C8-C9-O10 -54°; C8-C9-O10-H26 -176°; C2 on C3 equatorial; C9 on C8 axial	0.159

## OC[C@H]1CCCC[C@@H]1F

conformer	shape	relative energy (eV)
1	H10-O1-C2-C3 50°; O1-C2-C3-C4 166°; C2 on C3 equatorial; F9 on C8 equatorial	0.000
2	H10-O1-C2-C3 173°; O1-C2-C3-C4 60°; C2 on C3 equatorial; F9 on C8 equatorial	0.044
3	H10-O1-C2-C3 -70°; O1-C2-C3-C4 62°; C2 on C3 equatorial; F9 on C8 equatorial	0.065
4	H10-O1-C2-C3 -65°; O1-C2-C3-C4 177°; C2 on C3 axial; F9 on C8 axial	0.108
5	H10-O1-C2-C3 -70°; O1-C2-C3-C4 66°; C2 on C3 axial; F9 on C8 axial	0.142